Calculated positions (pm), a molecule relaxed and distorted. Atoms in the order of the SMILES, hydrogens last

CC(=O)c1ccc(C(C)=O)[nH]1:

Relaxed:
| atom | x (pm) | y (pm) | z (pm) |
| --- | --- | --- | --- |
| C1 | -344.0 | 42.2 | 110.6 |
| C2 | -203.4 | 93.9 | 124.6 |
| O3 | -174.6 | 186.3 | 198.6 |
| C4 | -98.9 | 28.4 | 45.2 |
| C5 | -102.7 | -76.7 | -45.6 |
| C6 | 28.8 | -97.0 | -91.1 |
| C7 | 109.1 | -3.6 | -26.8 |
| C8 | 253.1 | 23.7 | -33.3 |
| C9 | 335.9 | -62.1 | -125.0 |
| O10 | 301.1 | 113.0 | 34.1 |
| N11 | 29.8 | 70.7 | 54.8 |
| H12 | -409.6 | 100.0 | 174.8 |
| H13 | -376.8 | 50.3 | 7.1 |
| H14 | -348.1 | -63.0 | 138.5 |
| H15 | -190.8 | -131.4 | -74.6 |
| H16 | 62.4 | -170.5 | -162.2 |
| H17 | 439.5 | -30.4 | -119.4 |
| H18 | 327.5 | -166.7 | -96.1 |
| H19 | 299.8 | -53.1 | -227.4 |
| H20 | 61.7 | 146.0 | 113.5 |

58 zJ higher:
| atom | x (pm) | y (pm) | z (pm) |
| --- | --- | --- | --- |
| C1 | -342.5 | 45.1 | 111.0 |
| C2 | -201.9 | 94.0 | 128.6 |
| O3 | -173.3 | 188.0 | 200.4 |
| C4 | -98.5 | 25.3 | 43.8 |
| C5 | -103.1 | -75.8 | -46.9 |
| C6 | 31.7 | -95.7 | -91.6 |
| C7 | 105.8 | -5.9 | -27.0 |
| C8 | 251.3 | 23.5 | -31.8 |
| C9 | 336.3 | -57.4 | -127.1 |
| O10 | 301.2 | 112.2 | 35.1 |
| N11 | 31.2 | 74.7 | 55.3 |
| H12 | -413.8 | 99.9 | 175.5 |
| H13 | -375.7 | 50.4 | 7.5 |
| H14 | -349.2 | -62.2 | 139.4 |
| H15 | -189.6 | -129.3 | -74.1 |
| H16 | 63.3 | -169.2 | -160.5 |
| H17 | 439.5 | -31.8 | -121.0 |
| H18 | 327.2 | -165.3 | -93.2 |
| H19 | 298.4 | -55.7 | -227.7 |
| H20 | 62.6 | 148.5 | 115.2 |